Bond dissociation enthalpy by substituent (calculated, isolated molecules, 298.15 K, ±2 kJ/mol)

substituent: molecule | product | bond dissociation enthalpy (kJ/mol)
aminomethyl: NCC(NC(=O)c1ccccc1)C(F)(F)F | NCC(NC(=O)c1c[c]ccc1)C(F)(F)F + [H] | 472
isopropyl: CC(C)C(NC(=O)c1ccccc1)C(F)(F)F | CC(C)C(NC(=O)c1c[c]ccc1)C(F)(F)F + [H] | 472
hydroxymethyl: O=C(NC(CO)C(F)(F)F)c1ccccc1 | O=C(NC(CO)C(F)(F)F)c1c[c]ccc1 + [H] | 472
methyl: CC(NC(=O)c1ccccc1)C(F)(F)F | CC(NC(=O)c1c[c]ccc1)C(F)(F)F + [H] | 473
methoxycarbonyl: COC(=O)C(NC(=O)c1ccccc1)C(F)(F)F | COC(=O)C(NC(=O)c1c[c]ccc1)C(F)(F)F + [H] | 473
amino: NC(NC(=O)c1ccccc1)C(F)(F)F | NC(NC(=O)c1c[c]ccc1)C(F)(F)F + [H] | 473
cyclopropyl: O=C(NC(C1CC1)C(F)(F)F)c1ccccc1 | O=C(NC(C1CC1)C(F)(F)F)c1c[c]ccc1 + [H] | 473
H: O=C(NCC(F)(F)F)c1ccccc1 | O=C(NCC(F)(F)F)c1c[c]ccc1 + [H] | 473
ethynyl: C#CC(NC(=O)c1ccccc1)C(F)(F)F | C#CC(NC(=O)c1c[c]ccc1)C(F)(F)F + [H] | 473
acetoxy: CC(=O)OC(NC(=O)c1ccccc1)C(F)(F)F | CC(=O)OC(NC(=O)c1c[c]ccc1)C(F)(F)F + [H] | 473
mercapto: O=C(NC(S)C(F)(F)F)c1ccccc1 | O=C(NC(S)C(F)(F)F)c1c[c]ccc1 + [H] | 473
formyl: O=CC(NC(=O)c1ccccc1)C(F)(F)F | O=CC(NC(=O)c1c[c]ccc1)C(F)(F)F + [H] | 473
methylthio: CSC(NC(=O)c1ccccc1)C(F)(F)F | CSC(NC(=O)c1c[c]ccc1)C(F)(F)F + [H] | 473
methylsulfonyl: CS(=O)(=O)C(NC(=O)c1ccccc1)C(F)(F)F | CS(=O)(=O)C(NC(=O)c1c[c]ccc1)C(F)(F)F + [H] | 473
methoxy: COC(NC(=O)c1ccccc1)C(F)(F)F | COC(NC(=O)c1c[c]ccc1)C(F)(F)F + [H] | 473
bromo: O=C(NC(Br)C(F)(F)F)c1ccccc1 | O=C(NC(Br)C(F)(F)F)c1c[c]ccc1 + [H] | 473
trifluoromethyl: O=C(NC(C(F)(F)F)C(F)(F)F)c1ccccc1 | O=C(NC(C(F)(F)F)C(F)(F)F)c1c[c]ccc1 + [H] | 473
fluoro: O=C(NC(F)C(F)(F)F)c1ccccc1 | O=C(NC(F)C(F)(F)F)c1c[c]ccc1 + [H] | 473
cyano: N#CC(NC(=O)c1ccccc1)C(F)(F)F | N#CC(NC(=O)c1c[c]ccc1)C(F)(F)F + [H] | 474
nitro: O=C(NC([N+](=O)[O-])C(F)(F)F)c1ccccc1 | O=C(NC([N+](=O)[O-])C(F)(F)F)c1c[c]ccc1 + [H] | 474

2-thienyl: C#CC(Cc1cccs1)OC(C)=O | C#C[CH]OC(C)=O + [CH2]c1cccs1 | 268
4-aminophenyl: C#CC(Cc1ccc(N)cc1)OC(C)=O | C#C[CH]OC(C)=O + [CH2]c1ccc(N)cc1 | 277
phenyl: C#CC(Cc1ccccc1)OC(C)=O | C#C[CH]OC(C)=O + [CH2]c1ccccc1 | 280
acetoxy: C#CC(COC(C)=O)OC(C)=O | C#C[CH]OC(C)=O + [CH2]OC(C)=O | 329
H: C#CC(C)OC(C)=O | C#C[CH]OC(C)=O + [CH3] | 331
2-oxopropyl: C#CC(CCC(C)=O)OC(C)=O | C#C[CH]OC(C)=O + [CH2]CC(C)=O | 336
methylsulfonyl: C#CC(CS(C)(=O)=O)OC(C)=O | C#C[CH]OC(C)=O + [CH2]S(C)(=O)=O | 337

tert-butyl: COc1ccc(C(C)(C)C)cc1 | COc1[c]cc(C(C)(C)C)cc1 + [H] | 469
hydroxymethyl: COc1ccc(CO)cc1 | COc1[c]cc(CO)cc1 + [H] | 470
silyl: COc1ccc([SiH3])cc1 | COc1[c]cc([SiH3])cc1 + [H] | 470
allyl: C=CCc1ccc(OC)cc1 | C=CCc1c[c]c(OC)cc1 + [H] | 470
methoxy: COc1ccc(OC)cc1 | COc1[c]cc(OC)cc1 + [H] | 471
oxiranyl: (4-methoxyphenyl)oxirane (COc1ccc(C2CO2)cc1) | COc1[c]cc(C2CO2)cc1 + [H] | 471
2-oxopropyl: COc1ccc(CC(C)=O)cc1 | COc1[c]cc(CC(C)=O)cc1 + [H] | 471
methoxymethyl: COCc1ccc(OC)cc1 | COCc1c[c]c(OC)cc1 + [H] | 471
diazomethyl: COc1ccc(C=[N+]=[N-])cc1 | COc1[c]cc(C=[N+]=[N-])cc1 + [H] | 471
fluoromethyl: COc1ccc(CF)cc1 | COc1[c]cc(CF)cc1 + [H] | 471
hydroxy: COc1ccc(O)cc1 | COc1[c]cc(O)cc1 + [H] | 471
formyl: COc1ccc(C=O)cc1 | COc1[c]cc(C=O)cc1 + [H] | 471
carbamoyl: COc1ccc(C(N)=O)cc1 | COc1[c]cc(C(N)=O)cc1 + [H] | 471
carboxymethyl: COc1ccc(CC(=O)O)cc1 | COc1[c]cc(CC(=O)O)cc1 + [H] | 471
acetoxy: COc1ccc(OC(C)=O)cc1 | COc1[c]cc(OC(C)=O)cc1 + [H] | 472
chloro: COc1ccc(Cl)cc1 | COc1[c]cc(Cl)cc1 + [H] | 472
phosphono: COc1ccc(P(=O)(O)O)cc1 | COc1[c]cc(P(=O)(O)O)cc1 + [H] | 472
azidocarbonyl: COc1ccc(C(=O)N=[N+]=[N-])cc1 | COc1[c]cc(C(=O)N=[N+]=[N-])cc1 + [H] | 472
phosphonooxy: COc1ccc(OP(=O)(O)O)cc1 | COc1[c]cc(OP(=O)(O)O)cc1 + [H] | 473
trifluoromethyl: COc1ccc(C(F)(F)F)cc1 | COc1[c]cc(C(F)(F)F)cc1 + [H] | 473